**Calculated reaction energies (gas phase, 298.15 K, ±4 kJ/mol)**

| reaction | heat of reaction (kJ/mol) | ΔG (kJ/mol) |
| --- | --- | --- |
| Clc1ccccc1C(Cl)C1CO1 + hydrogen chloride (Cl) → ClC(c1ccccc1)C1CO1 + chlorine (ClCl) | 120 | 116 |
| toluene (Cc1ccccc1) + ClCCc1cccs1 → ClCC(c1ccccc1)c1cccs1 + methane (C) | -11 | 4 |
| FC(F)(F)C(Cl)c1ccccc1 + hydrogen chloride (Cl) → FC(F)(F)Cc1ccccc1 + chlorine (ClCl) | 100 | 96 |
| Cc1ccc(Cc2ccccc2)cc1 + fluoroform (FC(F)F) → FC(F)(F)c1ccc(Cc2ccccc2)cc1 + methane (C) | -25 | -13 |
| Cc1ccc(Cl)cc1 + fluoromethylbenzene (FCc1ccccc1) → FC(c1ccccc1)c1ccc(Cl)cc1 + methane (C) | -22 | -7 |
| O=[N+]([O-])c1cc(F)ccc1C(CF)c1ccccc1 + water (O) → FCC(c1ccccc1)c1ccc(F)cc1 + nitric acid (O[N+](=O)[O-]) | 112 | 104 |
| FCC(Cl)(c1ccccc1)c1ccncc1 + hydrogen chloride (Cl) → FCC(c1ccccc1)c1ccncc1 + chlorine (ClCl) | 115 | 110 |
| O=[N+]([O-])c1ccc(CCF)cc1 + water (O) → FCCc1ccccc1 + nitric acid (O[N+](=O)[O-]) | 127 | 121 |
| N#CC(Cc1ccccc1)c1ccc([N+](=O)[O-])cc1 + water (O) → N#CC(Cc1ccccc1)c1ccccc1 + nitric acid (O[N+](=O)[O-]) | 125 | 117 |
| N#CC(OC(F)(F)F)c1cccc([N+](=O)[O-])c1 + water (O) → N#CC(OC(F)(F)F)c1ccccc1 + nitric acid (O[N+](=O)[O-]) | 119 | 112 |
| N#CC(c1ccc(F)cc1)c1ccccc1[N+](=O)[O-] + water (O) → N#CC(c1ccccc1)c1ccc(F)cc1 + nitric acid (O[N+](=O)[O-]) | 115 | 107 |
| C=CC(CC#N)c1ccccc1 + water (O) → N#CCC(CCO)c1ccccc1 | -42 | 5 |